Bond dissociation enthalpies (computed, gas phase, 298.15 K, machine-learned potential, ±2 kJ/mol)

**NC(=O)C=CC=CB(O)O**

| bond | radicals formed | bond dissociation enthalpy (kJ/mol) |
| --- | --- | --- |
| C-N | [NH2] + O=[C]C=CC=CB(O)O | 383.2 |
| C-C | N[C]=O + [CH]=CC=CB(O)O | 421.1 |
| C-C | [CH]=CC(N)=O + [CH]=CB(O)O | 481.7 |
| C-B | [CH]=CC=CC(N)=O + O[B]O | 491.1 |
| B-O | NC(=O)C=CC=C[B]O + [OH] | 625.1 |
| N-H | [NH]C(=O)C=CC=CB(O)O + [H] | 472.5 |
| C-H | NC(=O)[C]=CC=CB(O)O + [H] | 463.6 |
| C-H | NC(=O)C=[C]C=CB(O)O + [H] | 416.9 |
| C-H | NC(=O)C=C[C]=CB(O)O + [H] | 402.4 |
| C-H | NC(=O)C=CC=[C]B(O)O + [H] | 443.2 |
| O-H | NC(=O)C=CC=CB([O])O + [H] | 482.5 |

**NC(=O)C=CC=CC=O**

| bond | radicals formed | bond dissociation enthalpy (kJ/mol) |
| --- | --- | --- |
| C-N | [NH2] + O=[C]C=CC=CC=O | 413.3 |
| C-C | N[C]=O + [CH]=CC=CC=O | 418.5 |
| C-C | [CH]=CC(N)=O + [CH]=CC=O | 494.6 |
| C-C | [CH]=CC=CC(N)=O + [CH]=O | 411.4 |
| N-H | [NH]C(=O)C=CC=CC=O + [H] | 474.2 |
| C-H | NC(=O)[C]=CC=CC=O + [H] | 464.1 |
| C-H | NC(=O)C=[C]C=CC=O + [H] | 421.1 |
| C-H | NC(=O)C=C[C]=CC=O + [H] | 417.7 |
| C-H | NC(=O)C=CC=[C]C=O + [H] | 476.0 |
| C-H | NC(=O)C=CC=C[C]=O + [H] | 378.6 |